# Computed conformers of C[Si](C)(C)O/C=C/C(N)=O (isolated molecules, atoms numbered as in the SMILES, hydrogens last, ±0.4 kJ/mol)

conformer	shape	ΔE (kJ/mol)
1	C1-Si2-O5-C6 -59°; Si2-O5-C6-C7 178°; C6-C7-C8-N9 179°; C7-C8-N9-H22 174°	0.0
2	C1-Si2-O5-C6 61°; Si2-O5-C6-C7 1°; C6-C7-C8-N9 -180°; C7-C8-N9-H22 -172°	3.2